Geometry and vibrations, computed (isolated molecules, Å, at the energy minimum)

**O=C(N[C@@H]1C[C@@H]2CCCC[C@H]2N1)c1ccccc1, C15H20N2O**

Harmonic vibrations (cm^-1): 18, 31, 50, 73, 99, 139, 181, 189, 220, 262, 292, 319, 338, 390, 410, 423, 435, 473, 485, 502, 512, 566, 592, 625, 661, 702, 704, 722, 772, 814, 815, 850, 864, 870, 878, 887, 922, 938, 948, 956, 977, 996, 1012, 1018, 1044, 1048, 1070, 1079, 1094, 1105, 1114, 1122, 1138, 1142, 1171, 1174, 1179, 1199, 1221, 1234, 1261, 1279, 1280, 1292, 1322, 1328, 1332, 1342, 1350, 1351, 1374, 1378, 1385, 1386, 1404, 1409, 1465, 1479, 1490, 1493, 1495, 1497, 1507, 1508, 1540, 1629, 1652, 1719, 2975, 2988, 3013, 3018, 3022, 3026, 3055, 3059, 3076, 3078, 3080, 3084, 3134, 3179, 3186, 3196, 3206, 3213, 3523, 3636
Zero-point energy: 872 kJ/mol
Entropy at 298.15 K (vibrations below 60 cm^-1 counted as 60): 520.9 J/(mol K)
Rotational constants (GHz): 1.194, 0.168, 0.159

38
O=C(N[C@@H]1C[C@@H]2CCCC[C@H]2N1)c1ccccc1 C15H20N2O
H -0.8571 -2.3687 -1.9536
C -1.9479 -0.7164 -2.8035
H 2.9491 2.6512 1.3107
H 0.6866 0.4578 4.1107
H 3.0476 -0.1695 4.5639
C 2.6625 1.6432 1.6144
C 2.7174 -0.0279 3.5343
C 1.2020 -0.2341 3.4357
H 0.1721 2.5987 -0.0321
H -1.5203 -3.9566 -3.7100
H -2.9604 -3.2140 -5.5782
H -1.7418 1.4070 0.6532
C -3.1161 -1.1963 -4.8583
C -0.8806 0.7511 0.5185
H 3.1249 0.9497 0.9047
H 0.9732 1.1162 -0.5439
H 1.2986 -0.6548 1.3514
H 0.9321 -1.2480 3.7341
N -1.1631 -0.1685 -0.5731
H -3.0593 0.7356 -3.8970
H 4.2491 1.4180 3.0733
C 1.1577 1.4588 1.5822
H 0.7088 2.1468 2.3116
H 2.7717 2.1169 3.7064
C -2.7460 -0.2979 -3.8666
H -1.1752 0.3445 2.4946
O -1.6332 1.5043 -2.0066
C -1.5090 -2.0390 -2.7512
N -0.6555 -0.0581 1.7248
C 0.7783 0.0494 2.0139
H -1.3734 -1.1117 -0.2961
C -1.8729 -2.9358 -3.7497
C 0.4043 1.5795 0.2642
C -2.6797 -2.5168 -4.8014
H -3.7397 -0.8678 -5.6774
C -1.5779 0.3046 -1.7735
C 3.1614 1.3487 3.0322
H 3.2118 -0.8000 2.9375

**O=C(N[C@@H]1C[C@H]2CCCC[C@@H]2N1)c1ccccc1, C15H20N2O**

Harmonic vibrations (cm^-1): 24, 30, 49, 70, 109, 139, 184, 196, 225, 270, 293, 325, 346, 388, 411, 418, 440, 462, 484, 499, 523, 533, 591, 625, 653, 683, 702, 722, 799, 813, 828, 850, 858, 864, 869, 885, 935, 944, 948, 961, 979, 996, 1012, 1017, 1027, 1048, 1068, 1075, 1089, 1100, 1110, 1119, 1136, 1152, 1157, 1174, 1182, 1199, 1219, 1237, 1251, 1271, 1277, 1297, 1314, 1329, 1338, 1350, 1352, 1354, 1374, 1378, 1384, 1394, 1412, 1420, 1451, 1479, 1490, 1492, 1495, 1497, 1507, 1509, 1541, 1628, 1652, 1718, 2933, 2999, 3018, 3021, 3025, 3030, 3045, 3068, 3075, 3076, 3078, 3084, 3130, 3178, 3186, 3196, 3206, 3213, 3570, 3645
Zero-point energy: 872 kJ/mol
Entropy at 298.15 K (vibrations below 60 cm^-1 counted as 60): 520.0 J/(mol K)
Rotational constants (GHz): 1.065, 0.175, 0.166

38
O=C(N[C@@H]1C[C@H]2CCCC[C@@H]2N1)c1ccccc1 C15H20N2O
H 0.5934 -0.7805 1.8977
C -0.4438 -0.8843 1.5885
C -0.6619 -3.3573 0.7104
C -2.0670 -1.4246 -0.0158
H -1.1112 -5.1656 -0.3957
C -0.6902 -1.8641 0.4518
C 3.2836 4.7897 0.3077
H -0.2984 -3.9236 -1.3288
C 0.8891 1.9978 1.0852
C -2.4144 -3.6035 -1.1180
O 0.8563 2.0115 2.3085
H -2.7929 -1.7452 0.7485
C 3.1126 3.4163 -1.6633
C 3.6423 4.5238 -1.0105
H -2.6391 -4.1134 -2.0554
H -0.0482 1.3478 -0.6304
H -1.4364 1.0521 1.7753
C 1.8477 2.8515 0.3138
H 3.4012 3.1976 -2.6816
N -1.9371 0.0338 -0.0425
H 2.1119 4.1299 1.9968
C 2.3954 3.9528 0.9694
H -1.0374 -1.1688 2.4605
H -2.8231 0.5044 0.0625
H 4.3371 5.1727 -1.5245
C -2.4436 -2.0861 -1.3241
C 2.2159 2.5827 -1.0041
H -1.7238 -1.7881 -2.0908
H -3.4316 -1.7660 -1.6609
H 1.8322 1.7096 -1.5147
N 0.0626 1.2091 0.3584
H -1.3590 -3.6016 1.5181
H 3.6981 5.6472 0.8183
H 0.0126 -1.6367 -0.3595
C -0.9864 0.4287 1.0022
C -1.0701 -4.0898 -0.5714
H 0.3291 -3.6807 1.0324
H -3.2056 -3.8790 -0.4144